## Geometry, calculated (gas phase, Å, at the energy minimum)

### CCOCOCC(C)(C)C, C8H18O2

28
CCOCOCC(C)(C)C
C -0.577 -2.691 -0.529
H 0.325 3.219 1.999
H -2.344 -3.054 0.630
H 2.322 2.912 0.464
C 1.201 0.657 1.562
H 0.390 -1.452 -2.565
H -0.015 -2.209 0.274
C -0.280 2.648 1.294
H 0.424 0.140 2.128
H 1.809 -0.090 1.053
C 1.685 2.347 -0.217
H -1.076 2.156 1.856
C -0.318 0.868 -0.402
C 0.584 1.628 0.559
H -0.738 3.352 0.598
H -1.176 -4.381 0.648
O 0.448 -0.090 -1.117
O -1.226 -1.706 -1.322
H 2.304 1.635 -0.760
H 1.257 3.046 -0.938
H 0.138 -3.240 -1.152
H -2.178 -4.099 -0.783
H -0.783 1.563 -1.113
H 1.834 1.194 2.269
C -1.634 -3.614 0.025
C -0.326 -0.867 -1.981
H -0.935 -0.237 -2.633
H -1.116 0.365 0.154

Rotational constants (GHz): 2.336, 0.627, 0.576

### CCOCOCC(C)=O, C6H12O3

21
CCOCOCC(C)=O
C 0.439 1.591 -1.038
H -2.598 -2.050 0.330
H 0.087 -0.935 2.782
H -1.186 0.559 -1.974
H -0.159 1.915 -0.187
C 1.836 0.484 0.491
O -1.645 0.262 0.783
H -0.954 2.215 -2.538
H 2.379 1.428 0.560
H 0.155 0.942 -3.066
O 1.017 0.445 1.633
H -0.965 -2.488 -0.224
H 0.908 -1.601 1.366
H 1.181 2.361 -1.268
C -1.034 -0.757 1.000
C -0.439 1.307 -2.230
C -1.553 -2.117 0.617
C 0.305 -0.760 1.725
H -1.431 -2.824 1.437
H 2.527 -0.363 0.501
O 1.129 0.384 -0.701

Rotational constants (GHz): 2.002, 1.340, 0.970

### CCOCOCC(F)(F)F, C5H9F3O2

19
CCOCOCC(F)(F)F
H -3.579 0.664 0.554
H 1.008 -1.955 0.831
F 1.415 1.816 -1.902
H -3.027 -0.394 1.861
H -1.407 0.322 -0.634
C 2.347 1.202 -1.173
C -2.703 0.303 1.091
H -2.222 -1.223 -0.359
H 2.556 -0.138 0.455
O -0.634 -0.836 0.895
C 1.741 0.306 -0.123
H 1.130 0.926 0.535
O 0.980 -0.672 -0.780
H -0.163 -2.276 -0.498
C -1.749 -0.370 0.138
H -2.221 1.151 1.573
C 0.304 -1.511 0.125
F 3.142 0.536 -2.009
F 3.085 2.149 -0.578

Rotational constants (GHz): 2.514, 0.613, 0.562

### CCOCOC[SiH3], C4H12O2Si

19
CCOCOC[SiH3]
C 0.835 0.044 -2.463
O -0.796 -1.121 1.314
H 0.766 2.080 1.062
H 0.560 -1.886 -1.536
H 0.421 -0.260 -3.423
H 1.920 -0.029 -2.512
H 0.691 -2.288 0.686
O 0.877 -0.412 -0.135
C 0.296 -0.838 -1.365
C -1.089 0.130 1.938
H -1.427 2.776 1.693
H 1.204 -0.940 1.760
C 0.541 -1.238 0.943
H -1.127 1.660 -0.403
H -0.620 0.163 2.930
H -0.792 -0.769 -1.302
Si -0.659 1.718 0.994
H -2.166 0.128 2.103
H 0.566 1.082 -2.283

Rotational constants (GHz): 2.845, 1.521, 1.117

### CCOCOCc1ccc(C(F)(F)F)cc1, C11H13F3O2

29
CCOCOCc1ccc(C(F)(F)F)cc1
C 0.633 -2.037 0.081
H -2.671 -1.708 -0.609
C -1.267 -3.409 0.950
H -0.025 1.564 -2.632
C -1.115 -0.433 -1.365
H -1.797 0.203 -1.913
H 1.146 2.698 1.891
C 0.954 2.865 -0.782
O 1.648 1.841 -1.447
C -0.735 -2.299 0.097
H 1.730 3.489 -0.333
H 2.179 -0.765 -0.684
F -0.398 -4.420 1.058
C 1.118 -0.974 -0.666
H 0.360 3.440 -1.496
H 1.308 -2.665 0.643
C -0.355 1.165 2.154
H 0.087 0.771 3.068
C 0.690 1.875 1.332
F -2.408 -3.913 0.466
F -1.529 -2.991 2.199
H 1.412 0.603 -3.011
H 1.481 1.184 1.034
O 0.054 2.403 0.172
C 0.798 0.988 -2.198
C -1.611 -1.500 -0.627
C 0.249 -0.159 -1.390
H -1.159 1.848 2.422
H -0.778 0.335 1.589

Rotational constants (GHz): 1.035, 0.289, 0.262

### CCOCOCc1ccc(N)cc1, C10H15NO2

28
CCOCOCc1ccc(N)cc1
H -3.520 0.300 -0.650
O 1.330 -1.894 -0.039
H 3.111 -1.434 -0.982
C 2.438 -3.426 -1.465
H 2.040 -1.190 1.760
H 0.320 2.766 1.232
H 1.655 1.797 -0.847
H 1.819 -3.119 -2.305
C -2.680 0.847 -0.241
C -1.805 2.530 1.236
H 3.404 -3.753 -1.848
H 1.079 0.227 -1.430
H -4.923 1.879 0.519
H 1.956 -4.268 -0.972
C 1.108 0.899 -0.569
N -4.194 2.111 1.172
H -4.315 3.041 1.538
O 1.892 0.316 0.475
C -0.521 2.227 0.814
C 1.378 -0.900 0.941
H 3.232 -2.580 0.356
C -1.387 0.548 -0.652
C 2.617 -2.281 -0.500
H -1.965 3.302 1.978
H 0.351 -0.787 1.292
H -1.226 -0.237 -1.380
C -0.290 1.234 -0.139
C -2.904 1.844 0.707

Rotational constants (GHz): 1.944, 0.349, 0.321